**Computed bonds broken and formed (gas phase, 298.15 K, bond dissociation enthalpies in kcal/mol, ±0.5 kcal/mol)**

NCN1CCOC(Cl)C1 + ammonia, N -> NCl + NCN1CCOCC1; broken Cl-C in NCN1CCOC(Cl)C1 84.5, N-H in ammonia, N 107.2; formed Cl-N in NCl 61.3, C-H in NCN1CCOCC1 97.0; ΔH 191.7 - 158.3 = 33.4 kcal/mol

COC1CCCC(OO)C1 + ammonia, N -> CON + OOC1CCCCC1; broken O-C in COC1CCCC(OO)C1 86.9, N-H in ammonia, N 107.2; formed O-N in CON 55.3, C-H in OOC1CCCCC1 98.9; ΔH 194.1 - 154.2 = 39.9 kcal/mol

N#Cc1nc2ccc(C=O)cc2[nH]1 + hydrogen fluoride, F -> N#Cc1nc2ccc(F)cc2[nH]1 + formaldehyde, C=O; broken C-C in N#Cc1nc2ccc(C=O)cc2[nH]1 99.6, F-H in hydrogen fluoride, F 136.3; formed C-F in N#Cc1nc2ccc(F)cc2[nH]1 126.1, C-H in formaldehyde, C=O 88.1; ΔH 235.9 - 214.2 = 21.7 kcal/mol